A relaxed molecule, computed positions (Å). Atoms in the order of the SMILES, hydrogens last

atom x y z
C1 -0.489 -1.458 2.404
C2 -0.590 -0.152 1.682
O3 -0.700 0.925 2.223
C4 -0.570 -0.215 0.150
O5 -0.745 -1.276 -0.406
C6 -0.386 1.086 -0.588
C7 0.220 0.848 -1.956
C8 1.604 0.269 -1.853
O9 2.140 0.009 -0.803
H10 -0.578 -1.291 3.472
H11 0.470 -1.921 2.172
H12 -1.259 -2.140 2.049
H13 -1.368 1.557 -0.675
H14 0.227 1.751 0.015
H15 -0.382 0.153 -2.544
H16 0.283 1.772 -2.535
H17 2.124 0.084 -2.808

Bonds of each atom but hydrogen, with their lengths:
C1: C2 1.496, H10 1.085, H11 1.090, H12 1.088
C2: C1 1.496, O3 1.210, C4 1.533
O3: C2 1.210
C4: C2 1.533, O5 1.211, C6 1.507
O5: C4 1.211
C6: C4 1.507, C7 1.515, H13 1.093, H14 1.087
C7: C6 1.515, C8 1.504, H15 1.091, H16 1.092
C8: C7 1.504, O9 1.207, H17 1.103
O9: C8 1.207

Double bonds: C2=O3, C4=O5, C8=O9

SMILES: CC(=O)C(=O)CCC=O